Heats of reaction, calculated (isolated molecules, 298.15 K, ±0.6 kcal/mol)

reaction                                                                            heat of reaction (kcal/mol)
CCCC(O)(C#N)CC + methane (C) = propane (CCC) + CCCC(O)C#N                           7.3
CCCC(O)(C#N)CC = CCC=C(C#N)CC + water (O)                                           6.2
CN(C)C(C)(O)C#N + methane (C) = hydrogen cyanide (C#N) + CN(C)C(C)(C)O              5.2
CN(C)C(C)(O)C#N + chlorine (ClCl) = CN(C)C(O)(C#N)CCl + hydrogen chloride (Cl)      -26.3
COC(=O)C(C)(O)C#N + chlorine (ClCl) = COC(=O)C(O)(C#N)CCl + hydrogen chloride (Cl)  -25.7
COC(=O)C(C)(O)C#N + methane (C) = ethane (CC) + COC(=O)C(O)C#N                      7.6